Geometry (calculated, isolated molecules, Å, at the energy minimum)

17
C6H9NO
H 3.858 0.531 -1.599
C -1.979 -0.612 -0.084
C 0.118 0.427 0.713
C 1.931 1.058 -0.656
H -0.409 -0.059 -1.347
C -2.662 -0.787 1.233
H -3.605 -0.239 1.242
H -2.908 -1.839 1.388
H -0.267 0.406 1.728
N 1.281 0.949 0.598
C 3.037 0.172 -0.994
H 1.953 2.077 -1.024
H -2.068 -0.453 2.078
O 1.776 0.067 -1.679
H 3.251 -0.650 -0.323
H -2.547 -0.949 -0.944
C -0.761 -0.099 -0.328

Structure: C/C=C\C=N/[C@H]1CO1

17
C6H9NO
H -0.353 -0.214 2.424
C -0.748 -0.015 1.437
C -2.075 0.047 1.252
O 1.961 0.375 -1.723
H 2.085 -1.701 -1.267
C 0.250 0.171 0.396
H -2.703 -0.106 2.121
H -0.069 0.383 -0.623
C 2.686 -0.803 -1.333
H 3.666 -0.906 -1.778
N 1.494 0.088 0.682
C 2.421 0.266 -0.376
H -3.517 -0.485 -0.225
H 3.219 0.953 -0.124
C -2.802 0.313 -0.028
H -2.140 0.396 -0.884
H -3.375 1.237 0.051

Structure: C/C=C\C=N\[C@H]1CO1

15
C4H5NO5
H -1.150 -2.292 -0.541
C 0.430 0.375 0.299
C 1.336 1.648 -1.631
O 1.077 -0.002 1.231
C -0.637 -1.676 0.187
H 0.997 2.421 0.324
N -1.521 -1.661 1.414
C 0.521 1.719 -0.359
H -0.474 2.095 -0.601
O -1.722 -2.760 1.899
O -0.494 -0.400 -0.337
H 0.302 -2.111 0.513
H 1.433 2.602 -2.174
O 1.859 0.643 -2.036
O -1.956 -0.600 1.810

Structure: O=CCC(=O)OC[N+](=O)[O-]

29
C10H16BrNO
O 1.530 -1.141 0.977
C 1.060 -0.421 -0.096
H -0.267 -0.510 -1.763
H 0.430 -2.038 -1.340
C -1.263 -1.535 -0.144
N -1.974 -0.401 0.431
H -2.303 0.272 -1.552
C -1.597 1.930 -0.351
H -0.997 -2.205 0.675
H -1.888 -2.105 -0.847
C 2.661 2.257 1.610
H -1.786 2.306 0.657
H 1.141 -3.131 0.490
H 2.431 -2.797 1.662
C -0.008 -1.137 -0.913
H -3.441 0.861 -0.362
H -0.066 0.693 1.250
C -0.086 1.849 -0.563
C -2.386 0.634 -0.521
C 1.771 1.638 1.086
H 2.707 -2.486 -0.068
Br 2.563 -0.107 -1.422
H 3.461 2.787 2.065
H -2.004 2.669 -1.047
H -2.774 -0.742 0.941
H 0.151 1.526 -1.578
C 1.971 -2.467 0.736
C 0.643 0.948 0.461
H 0.321 2.855 -0.472

Structure: C#C[C@H]1CCCNCC[C@]1(Br)OC